## Computed conformers (isolated molecules, atoms numbered as in the SMILES, hydrogens last, ±0.1 kcal/mol)

### C=CCc1cccc(F)c1

conformer: shape | relative energy (kcal/mol)
- 1: C1-C2-C3-C4 0°; C2-C3-C4-C5 88° | 0.00
- 2: C1-C2-C3-C4 -120°; C2-C3-C4-C5 81° | 0.24

19
C=CCc1cccc(F)c1 conformer 1, 0.00 kcal/mol
C -2.270 -0.127 -1.179
C -1.298 0.004 -2.079
C 0.174 0.102 -1.776
C 0.507 0.044 -0.312
C 0.728 -1.178 0.321
C 0.999 -1.233 1.684
C 1.052 -0.068 2.441
C 0.830 1.134 1.795
F 0.882 2.271 2.510
C 0.558 1.215 0.442
H -2.061 -0.174 -0.119
H -3.303 -0.190 -1.487
H -1.556 0.047 -3.131
H 0.693 -0.704 -2.300
H 0.556 1.032 -2.203
H 0.686 -2.091 -0.258
H 1.171 -2.187 2.161
H 1.265 -0.079 3.499
H 0.388 2.182 -0.010

19
C=CCc1cccc(F)c1 conformer 2, 0.24 kcal/mol
C 1.942 0.848 -2.498
C 0.894 1.136 -1.730
C 0.948 1.231 -0.233
C 0.021 0.237 0.422
C 0.409 -1.094 0.577
C -0.451 -2.019 1.154
C -1.719 -1.637 1.580
C -2.087 -0.317 1.412
F -3.307 0.073 1.819
C -1.247 0.626 0.846
H 2.920 0.672 -2.067
H 1.853 0.782 -3.573
H -0.077 1.301 -2.186
H 1.972 1.059 0.100
H 0.666 2.238 0.080
H 1.391 -1.403 0.243
H -0.136 -3.046 1.276
H -2.407 -2.335 2.033
H -1.586 1.648 0.747

### C=CCc1cccc(NC(C)=O)c1

- 1: C1-C2-C3-C4 -119°; C2-C3-C4-C5 -130°; C7-C8-N9-C10 1°; C8-N9-C10-C11 -178° | 0.00
- 2: C1-C2-C3-C4 120°; C2-C3-C4-C5 138°; C7-C8-N9-C10 -3°; C8-N9-C10-C11 -176° | 0.03
- 3: C1-C2-C3-C4 -1°; C2-C3-C4-C5 92°; C7-C8-N9-C10 4°; C8-N9-C10-C11 177° | 0.12
- 4: C1-C2-C3-C4 1°; C2-C3-C4-C5 87°; C7-C8-N9-C10 178°; C8-N9-C10-C11 -177° | 0.17
- 5: C1-C2-C3-C4 -120°; C2-C3-C4-C5 82°; C7-C8-N9-C10 179°; C8-N9-C10-C11 -177° | 0.22

### C=CCc1cccc(OC(C)=O)c1

- 1: C1-C2-C3-C4 -2°; C2-C3-C4-C5 -92°; C7-C8-O9-C10 89°; C8-O9-C10-C11 -180° | 0.00
- 2: C1-C2-C3-C4 0°; C2-C3-C4-C5 88°; C7-C8-O9-C10 119°; C8-O9-C10-C11 -180° | 0.04
- 3: C1-C2-C3-C4 117°; C2-C3-C4-C5 124°; C7-C8-O9-C10 124°; C8-O9-C10-C11 178° | 0.05
- 4: C1-C2-C3-C4 0°; C2-C3-C4-C5 89°; C7-C8-O9-C10 84°; C8-O9-C10-C11 -180° | 0.17
- 5: C1-C2-C3-C4 121°; C2-C3-C4-C5 -81°; C7-C8-O9-C10 121°; C8-O9-C10-C11 180° | 0.19

### C=CCc1cccc(Oc2ccccc2)c1

- 1: C1-C2-C3-C4 -1°; C2-C3-C4-C5 94°; C7-C8-O9-C10 -141°; C8-O9-C10-C11 39° | 0.00
- 2: C1-C2-C3-C4 0°; C2-C3-C4-C5 88°; C7-C8-O9-C10 143°; C8-O9-C10-C11 143° | 0.14
- 3: C1-C2-C3-C4 121°; C2-C3-C4-C5 -59°; C7-C8-O9-C10 -135°; C8-O9-C10-C11 34° | 0.28
- 4: C1-C2-C3-C4 -1°; C2-C3-C4-C5 -89°; C7-C8-O9-C10 1°; C8-O9-C10-C11 89° | 0.39
- 5: C1-C2-C3-C4 120°; C2-C3-C4-C5 105°; C7-C8-O9-C10 -89°; C8-O9-C10-C11 -4° | 0.44

### C=CCc1cccc(P(C)C)c1

- 1: C1-C2-C3-C4 0°; C2-C3-C4-C5 90°; C7-C8-P9-C10 131° | 0.00
- 2: C1-C2-C3-C4 0°; C2-C3-C4-C5 89°; C7-C8-P9-C10 52° | 0.12
- 3: C1-C2-C3-C4 -120°; C2-C3-C4-C5 59°; C7-C8-P9-C10 50° | 0.20
- 4: C1-C2-C3-C4 118°; C2-C3-C4-C5 117°; C7-C8-P9-C10 78° | 0.26
- 5: C1-C2-C3-C4 -120°; C2-C3-C4-C5 79°; C7-C8-P9-C10 133° | 0.32

### C=Cc1cccc(-c2ccc(F)cc2)c1

- 1: C1-C2-C3-C4 167°; C6-C7-C8-C9 -39° | 0.00
- 2: C1-C2-C3-C4 10°; C6-C7-C8-C9 38° | 0.00